# Isomers, computed (isolated molecules, 298.15 K)

## C10H7BrF3NO (±3 kJ/mol)

| isomer | enthalpy above the lowest of these (kJ/mol) |
| --- | --- |
| O=C1N[C@H](c2ccc(C(F)(F)F)cc2)[C@H]1Br | 0.0 |
| O=C(Cc1ccc(C(F)(F)F)cc1)/N=C\Br | 5.1 |

## C11H19F3Si (±3 kJ/mol)

| isomer | enthalpy above the lowest of these (kJ/mol) |
| --- | --- |
| C[Si](C)(C)/C=C/[C@H]1CC[C@@H](C(F)(F)F)C1 | 0.0 |
| C[Si](C)(C)[C@H]1[C@H]2C[C@H]2CC[C@@H]1C(F)(F)F | 38.1 |
| C=C[C@H](C[C@@H](C=C)[Si](C)(C)C)C(F)(F)F | 75.9 |

## C6H6N2O3 (±2 kJ/mol)

| isomer | enthalpy above the lowest of these (kJ/mol) |
| --- | --- |
| O=[N+]([O-])c1cnccc1CO | 0.0 |
| O=[N+]([O-])c1ccncc1CO | 1.7 |
| COc1ccncc1[N+](=O)[O-] | 37.2 |

## C2H5ClFNO (±1.2 kJ/mol)

| isomer | enthalpy above the lowest of these (kJ/mol) |
| --- | --- |
| N[C@](O)(F)CCl | 0.0 |
| N[C@](O)(Cl)CF | 39.3 |